## Reaction enthalpies from bond strengths, calculated (gas phase, 298.15 K, bond dissociation enthalpies in kJ/mol, from a machine-learned potential, ±2 kJ/mol)

CC(C)(C)COC(=O)OCC=O + water (O) -> CC(C)(C)COC(=O)O + O=CCO; broken C-O in CC(C)(C)COC(=O)OCC=O 427.1, O-H in water (O) 496.4; formed C-O in CC(C)(C)COC(=O)O 467.1, O-H in O=CCO 454.2; ΔH 923.5 - 921.3 = 2.2 kJ/mol

CC1(Oc2ccccc2)OCCO1 + hydrogen chloride (Cl) -> CC1(Oc2ccc(Cl)cc2)OCCO1 + hydrogen ([H][H]); broken C-H in CC1(Oc2ccccc2)OCCO1 473.4, Cl-H in hydrogen chloride (Cl) 431.1; formed C-Cl in CC1(Oc2ccc(Cl)cc2)OCCO1 406.8, H-H in hydrogen ([H][H]) 435.4; ΔH 904.5 - 842.2 = 62.3 kJ/mol